Conformers, calculated (gas phase, atoms numbered as in the SMILES, hydrogens last, from a machine-learned potential, ±0.004 eV)

O=[N+]([O-])c1c(O)cccc1OCc1ccc2occc2c1:

| conformer | shape | ΔE (eV) |
| --- | --- | --- |
| 1 | O1-N2-C4-C5 145°; C4-C5-O6-H22 13°; C9-C10-O11-C12 -12°; C10-O11-C12-C13 -67°; O11-C12-C13-C14 147°; hydrogen bond O6-H···O3 1.76 Å | 0.000 |
| 2 | O1-N2-C4-C5 32°; C4-C5-O6-H22 -12°; C9-C10-O11-C12 9°; C10-O11-C12-C13 69°; O11-C12-C13-C14 37°; hydrogen bond O6-H···O1 1.76 Å | 0.006 |
| 3 | O1-N2-C4-C5 -29°; C4-C5-O6-H22 12°; C9-C10-O11-C12 -9°; C10-O11-C12-C13 -174°; O11-C12-C13-C14 39°; hydrogen bond O6-H···O1 1.74 Å | 0.031 |
| 4 | O1-N2-C4-C5 -148°; C4-C5-O6-H22 -12°; C9-C10-O11-C12 1°; C10-O11-C12-C13 -72°; O11-C12-C13-C14 -38°; hydrogen bond O6-H···O3 1.74 Å | 0.032 |
| 5 | O1-N2-C4-C5 148°; C4-C5-O6-H22 14°; C9-C10-O11-C12 73°; C10-O11-C12-C13 62°; O11-C12-C13-C14 70°; hydrogen bond O6-H···O3 1.77 Å | 0.061 |

CC(=O)O[C@@H](CC=O)c1ccco1:

| conformer | shape | ΔE (eV) |
| --- | --- | --- |
| 1 | C1-C2-O4-C5 -179°; C2-O4-C5-C6 153°; O4-C5-C6-C7 -69°; C5-C6-C7-O8 -9°; O4-C5-C9-C10 100° | 0.000 |
| 2 | C1-C2-O4-C5 178°; C2-O4-C5-C6 157°; O4-C5-C6-C7 -170°; C5-C6-C7-O8 8°; O4-C5-C9-C10 93° | 0.032 |
| 3 | C1-C2-O4-C5 179°; C2-O4-C5-C6 81°; O4-C5-C6-C7 -171°; C5-C6-C7-O8 7°; O4-C5-C9-C10 108° | 0.039 |
| 4 | C1-C2-O4-C5 -176°; C2-O4-C5-C6 147°; O4-C5-C6-C7 -69°; C5-C6-C7-O8 -6°; O4-C5-C9-C10 -5° | 0.058 |
| 5 | C1-C2-O4-C5 179°; C2-O4-C5-C6 83°; O4-C5-C6-C7 58°; C5-C6-C7-O8 144°; O4-C5-C9-C10 110° | 0.079 |

C#CCOC(=N)CCN:

| conformer | shape | ΔE (eV) |
| --- | --- | --- |
| 1 | C2-C3-O4-C5 -177°; C3-O4-C5-N6 -2°; O4-C5-C7-C8 157°; C5-C7-C8-N9 66°; C7-C8-N9-H18 -178°; hydrogen bond N6-H···N9 2.20 Å | 0.000 |
| 2 | C2-C3-O4-C5 179°; C3-O4-C5-N6 0°; O4-C5-C7-C8 80°; C5-C7-C8-N9 64°; C7-C8-N9-H18 176° | 0.003 |
| 3 | C2-C3-O4-C5 178°; C3-O4-C5-N6 0°; O4-C5-C7-C8 52°; C5-C7-C8-N9 -81°; C7-C8-N9-H18 -178° | 0.040 |
| 4 | C2-C3-O4-C5 178°; C3-O4-C5-N6 2°; O4-C5-C7-C8 -157°; C5-C7-C8-N9 64°; C7-C8-N9-H18 62° | 0.042 |
| 5 | C2-C3-O4-C5 179°; C3-O4-C5-N6 0°; O4-C5-C7-C8 67°; C5-C7-C8-N9 -180°; C7-C8-N9-H18 68° | 0.049 |

19
C#CCOC(=N)CCN conformer 1, 0.000 eV
C 3.3333 -3.2356 0.6096
C 2.5564 -2.5043 0.0518
C 1.6214 -1.6394 -0.6574
O 0.9487 -0.8282 0.3077
C -0.0034 -0.0178 -0.2138
N -0.2194 0.0225 -1.4600
C -0.6872 0.7405 0.8944
C -1.3593 2.0309 0.4543
N -2.4842 1.7596 -0.4423
H 4.0183 -3.8756 1.1071
H 0.8919 -2.2251 -1.2152
H 2.1418 -1.0031 -1.3723
H -1.0012 0.6492 -1.6377
H -1.4191 0.0756 1.3617
H 0.0582 0.9570 1.6589
H -1.6467 2.5909 1.3492
H -0.6391 2.6411 -0.0920
H -2.9089 2.6236 -0.7495
H -3.2015 1.2382 0.0456

19
C#CCOC(=N)CCN conformer 2, 0.003 eV
C 0.9347 -2.2270 3.4734
C 0.9347 -1.9838 2.2945
C 0.9659 -1.7065 0.8641
O -0.1308 -0.8408 0.5591
C -0.2222 -0.4813 -0.7386
N 0.6199 -0.9026 -1.5907
C -1.3570 0.4780 -0.9443
C -0.9518 1.8893 -0.5283
N 0.1258 2.3692 -1.3893
H 0.9295 -2.4382 4.5135
H 1.9017 -1.2273 0.5789
H 0.8792 -2.6240 0.2836
H 0.3992 -0.5201 -2.5038
H -2.2072 0.1499 -0.3481
H -1.6340 0.4807 -1.9968
H -1.8085 2.5481 -0.6630
H -0.7006 1.8854 0.5372
H 0.3560 3.3270 -1.1635
H 0.9655 1.8242 -1.2377

19
C#CCOC(=N)CCN conformer 3, 0.040 eV
C -1.2357 -3.3705 1.4237
C -1.3769 -2.4410 0.6717
C -1.5642 -1.3285 -0.2507
O -0.6219 -0.3102 0.1003
C -0.6415 0.7840 -0.6928
N -1.4606 0.8570 -1.6594
C 0.3872 1.7878 -0.2561
C 1.7920 1.2049 -0.1046
N 1.9438 0.5278 1.1782
H -1.1103 -4.1870 2.0904
H -2.5749 -0.9284 -0.1849
H -1.3996 -1.6388 -1.2814
H -1.3372 1.7339 -2.1522
H 0.3948 2.5919 -0.9904
H 0.0865 2.2055 0.7063
H 2.0084 0.5693 -0.9721
H 2.5015 2.0316 -0.1271
H 2.8869 0.1790 1.2789
H 1.3219 -0.2683 1.2221

19
C#CCOC(=N)CCN conformer 4, 0.042 eV
C -2.9816 -1.7251 -2.9388
C -1.9341 -1.3088 -2.5161
C -0.6529 -0.8057 -2.0384
O -0.7406 -0.6531 -0.6179
C 0.3932 -0.2298 -0.0246
N 1.4248 0.0327 -0.7162
C 0.2068 -0.1610 1.4677
C 1.1783 0.7829 2.1664
N 1.0596 2.1900 1.8080
H -3.9082 -2.0904 -3.3053
H -0.4147 0.1544 -2.4940
H 0.1553 -1.4936 -2.2827
H 2.1894 0.3242 -0.1173
H 0.3112 -1.1758 1.8603
H -0.8222 0.1438 1.6619
H 1.0335 0.6965 3.2426
H 2.2064 0.4678 1.9781
H 0.1439 2.5391 2.0586
H 1.1520 2.3119 0.8078

CN(C)[C@@H](CCC[C@H]1CNCS1)c1nc(OC(F)(F)F)co1:

| conformer | shape | ΔE (eV) |
| --- | --- | --- |
| 1 | C1-N2-C4-C5 172°; N2-C4-C5-C6 -143°; C4-C5-C6-C7 -56°; C5-C6-C7-C8 -58°; C6-C7-C8-C9 -179° | 0.000 |
| 2 | C1-N2-C4-C5 -60°; N2-C4-C5-C6 -157°; C4-C5-C6-C7 -67°; C5-C6-C7-C8 -170°; C6-C7-C8-C9 -54° | 0.071 |
| 3 | C1-N2-C4-C5 63°; N2-C4-C5-C6 -179°; C4-C5-C6-C7 -178°; C5-C6-C7-C8 -178°; C6-C7-C8-C9 179° | 0.096 |
| 4 | C1-N2-C4-C5 57°; N2-C4-C5-C6 173°; C4-C5-C6-C7 177°; C5-C6-C7-C8 -172°; C6-C7-C8-C9 -58° | 0.104 |
| 5 | C1-N2-C4-C5 -65°; N2-C4-C5-C6 -56°; C4-C5-C6-C7 177°; C5-C6-C7-C8 65°; C6-C7-C8-C9 162° | 0.104 |

N#CN1CCN(C(F)(F)F)CC1:

| conformer | shape | ΔE (eV) |
| --- | --- | --- |
| 1 | C5-N6-C7-F8 56° | 0.000 |
| 2 | C5-N6-C7-F8 -64° | 0.010 |
| 3 | C5-N6-C7-F8 -68° | 0.089 |
| 4 | C5-N6-C7-F8 -49° | 0.274 |

CN(c1cocn1)[C@@H]1CC[C@@H]2CCCCC[C@@H]2C1:

| conformer | shape | ΔE (eV) |
| --- | --- | --- |
| 1 | C1-N2-C3-C4 -7°; C1-N2-C8-C9 74° | 0.000 |
| 2 | C1-N2-C3-C4 -153°; C1-N2-C8-C9 71° | 0.046 |
| 3 | C1-N2-C3-C4 149°; C1-N2-C8-C9 72° | 0.049 |
| 4 | C1-N2-C3-C4 8°; C1-N2-C8-C9 69° | 0.121 |